# Bonds broken and formed (computed, isolated molecules, 298.15 K, bond dissociation enthalpies in kcal/mol, from a machine-learned potential, ±0.6 kcal/mol)

C=Cc1cccc(C(=O)CC(=O)O)c1 + hydrogen sulfide (S) → O=C(O)CC(=O)S + styrene (C=Cc1ccccc1): ΔH 4.0 kcal/mol
  broken: C-C in C=Cc1cccc(C(=O)CC(=O)O)c1 99.4, S-H in hydrogen sulfide (S) 90.9
  formed: C-S in O=C(O)CC(=O)S 73.8, C-H in styrene (C=Cc1ccccc1) 112.5

NC(=O)C1CC(C(=O)O)CCC1=O + ammonia (N) → NC(=O)C1CC(N)CCC1=O + formic acid (O=CO): ΔH 12.8 kcal/mol
  broken: C-C in NC(=O)C1CC(C(=O)O)CCC1=O 91.6, N-H in ammonia (N) 107.2
  formed: C-N in NC(=O)C1CC(N)CCC1=O 87.6, C-H in formic acid (O=CO) 98.4

O=Cc1ccnc(C=O)n1 + ammonia (N) → formamide (NC=O) + O=Cc1ncccn1: ΔH -7.5 kcal/mol
  broken: C-C in O=Cc1ccnc(C=O)n1 91.6, N-H in ammonia (N) 107.2
  formed: C-N in formamide (NC=O) 99.4, C-H in O=Cc1ncccn1 106.9

COc1ccc(-c2ccc(C3CC3)s2)cc1 + bromine (BrBr) → COc1ccc(-c2ccc(Br)s2)cc1 + bromocyclopropane (BrC1CC1): ΔH 1.8 kcal/mol
  broken: C-C in COc1ccc(-c2ccc(C3CC3)s2)cc1 117.1, Br-Br in bromine (BrBr) 46.0
  formed: C-Br in COc1ccc(-c2ccc(Br)s2)cc1 83.8, C-Br in bromocyclopropane (BrC1CC1) 77.5

O=C(OCCO)c1cccc(Cl)c1 + hydrogen peroxide (OO) → water (O) + O=C(OCC(O)O)c1cccc(Cl)c1: ΔH -72.7 kcal/mol
  broken: H-C in O=C(OCCO)c1cccc(Cl)c1 91.2, O-O in hydrogen peroxide (OO) 50.1
  formed: H-O in water (O) 118.6, C-O in O=C(OCC(O)O)c1cccc(Cl)c1 95.4